## Enthalpies of isomers (computed, isolated molecules, 298.15 K, machine-learned potential, ±0.2 kcal/mol)

### C10H18O2

isomer	relative enthalpy (kcal/mol)
CCC(=O)/C=C/[C@H](O)C(C)(C)C	0.0
CCC(=O)/C=C\[C@H](O)C(C)(C)C	0.1

### C10H16O3

isomer	relative enthalpy (kcal/mol)
CC[C@H]1C[C@@H](OC(C)=O)CCC1=O	0.3
CC[C@H]1C[C@H](OC(C)=O)CCC1=O	0.0